Conformers (calculated, isolated molecules, atoms numbered as in the SMILES, hydrogens last, ±0.004 eV)

C(=C/[C@@H]1CCC[C@H]2CCCC[C@@H]2CC1)/c1ccn[nH]1:

conformer  shape                                                                              energy above the lowest (eV)
1          C1-C2-C3-C4 -144°; C2-C1-C15-C16 -11°; C6 on C7 equatorial; C13 on C12 equatorial  0.000
2          C1-C2-C3-C4 -88°; C2-C1-C15-C16 20°; C6 on C7 equatorial; C13 on C12 equatorial    0.020
3          C1-C2-C3-C4 -92°; C2-C1-C15-C16 19°; C6 on C7 equatorial; C13 on C12 equatorial    0.099
4          C1-C2-C3-C4 -93°; C2-C1-C15-C16 23°                                                0.102
5          C1-C2-C3-C4 -143°; C2-C1-C15-C16 159°                                              0.142

C(=C\[C@@H]1CCC[C@@H]2CCCC[C@@H]2CC1)/c1ccn[nH]1:

conformer  shape                                                                          energy above the lowest (eV)
1          C1-C2-C3-C4 -116°; C2-C1-C15-C16 -175°; C6 on C7 axial; C13 on C12 equatorial  0.000
2          C1-C2-C3-C4 -117°; C2-C1-C15-C16 -8°; C6 on C7 axial; C13 on C12 equatorial    0.009
3          C1-C2-C3-C4 7°; C2-C1-C15-C16 3°; C6 on C7 axial; C13 on C12 equatorial        0.025
4          C1-C2-C3-C4 113°; C2-C1-C15-C16 177°; C6 on C7 axial; C13 on C12 equatorial    0.028
5          C1-C2-C3-C4 113°; C2-C1-C15-C16 1°; C6 on C7 axial; C13 on C12 equatorial      0.033